**Reaction energies (computed, isolated molecules, 298.15 K, from a machine-learned potential, ±0.6 kcal/mol)**

reaction	type	heat of reaction (kcal/mol)	Gibbs energy of reaction (kcal/mol)
CSc1ccc(S)o1 + OO = CS(=O)c1ccc(S)o1 + O	oxidation of the sulfur atom with hydrogen peroxide	-47.4	-45.7
CSc1ccc(S)o1 + O[N+](=O)[O-] = CSc1cc([N+](=O)[O-])c(S)o1 + O	nitration of the aromatic ring with nitric acid	-27.7	-25.5
O=C(CC1CC1)OCS + C = CCC1CC1 + O=COCS	exchange of groups with methane	9.8	7.9
O=C(CC1CC1)OCS + [H][H] = CCCCC(=O)OCS	opening of the three-membered ring with hydrogen	-36.6	-28.7